Geometry, calculated (gas phase, Å, at the energy minimum):

O=C(/C=C/CCl)CCl, C5H6Cl2O

Rotational constants (GHz): 2.134, 0.662, 0.525

14
O=C(/C=C/CCl)CCl
H 3.2195 -1.1363 -0.0856
H 2.3799 -0.5649 -1.5533
C 2.2583 -1.0186 -0.5719
C 1.3589 -0.1594 0.2947
H -0.5248 1.1461 1.5237
O 1.8197 0.3972 1.2684
Cl -2.9187 0.2562 -1.2019
C -0.0528 -0.0155 -0.1333
H -2.9563 0.5445 1.1188
H -2.5233 2.0271 0.2737
H -0.3706 -0.4992 -1.0459
Cl 1.5468 -2.6323 -0.8201
C -0.8995 0.6986 0.6084
C -2.3372 0.9564 0.3242

COC(=O)[C@@H]1CCC[C@@H]1P(C)(C)=O, C9H17O3P

Rotational constants (GHz): 0.934, 0.658, 0.528

30
COC(=O)[C@@H]1CCC[C@@H]1P(C)(C)=O
H -0.0495 -2.3892 2.3785
C 0.2495 0.7923 -1.5685
H -2.9272 -1.4880 -0.3154
H 0.2340 3.2002 -0.3645
C -2.0298 -1.8258 -0.8338
H -1.0530 2.9030 0.7952
C -0.8746 -2.5447 1.6856
H -1.8098 -2.2491 2.1596
H 2.2100 -0.7554 -2.2936
C -0.6328 1.1869 -0.4055
H 2.2785 0.7634 -3.2256
O -0.1749 0.3956 -2.6263
H -1.5246 0.2754 1.3107
O 0.7022 -1.9659 -0.4925
O 1.5495 0.9138 -1.2834
H 0.6838 2.5634 2.3172
H -1.8988 -1.2609 -1.7557
P -0.5629 -1.6011 0.1823
C 0.8355 2.0134 1.3899
H -1.6332 1.2897 -0.8212
H 1.4838 -0.0576 1.2280
C -0.1765 2.4603 0.3204
H 3.4268 0.4904 -1.8839
C -0.6089 0.1324 0.7276
H -2.1297 -2.8825 -1.0773
H 0.4572 0.2322 2.6298
C 0.6177 0.4971 1.5856
C 2.4223 0.3095 -2.2491
H -0.9171 -3.6019 1.4285
H 1.8525 2.2033 1.0573

CC(=O)c1cc(C)on1, C6H7NO2

Rotational constants (GHz): 4.465, 1.034, 0.848

16
CC(=O)c1cc(C)on1
O 0.9666 0.5530 1.3088
H -1.6568 2.5265 -1.2513
C 0.4428 -0.9527 -0.2248
C -2.3203 1.6772 -1.0942
H -2.7156 1.7689 -0.0838
O -1.7985 -0.4495 -2.0571
H 0.4188 -1.8272 -0.8469
C 2.4273 -1.3590 1.4229
C -1.5473 0.3985 -1.2272
C 1.2852 -0.6559 0.7929
H 3.3317 -0.7574 1.3545
H 2.2253 -1.5491 2.4755
N -0.1135 1.0738 0.6192
C -0.4165 0.1753 -0.2867
H 2.5956 -2.3067 0.9201
H -3.1248 1.6844 -1.8220

CC(C)(C)C[C@@H](CO)c1ccc(C#N)cc1, C14H19NO

Rotational constants (GHz): 0.782, 0.317, 0.261

35
CC(C)(C)C[C@@H](CO)c1ccc(C#N)cc1
H -3.0521 -0.9752 2.7468
H -1.6111 -1.8117 0.1593
C -1.4253 -0.1637 1.5652
C -1.9617 -0.9645 2.7524
C 0.1108 -0.2220 1.6409
H -1.6313 -0.5324 3.6982
H 3.1890 1.2657 -0.5180
H -1.6421 1.8679 0.8051
C 0.5237 1.1924 -1.7431
H -1.6822 -0.2236 -0.6053
C 2.3834 0.6768 1.1471
H 1.4466 -1.7830 -0.4207
H -1.6145 -1.9983 2.7125
C -1.9696 -0.7880 0.2803
O 3.1903 1.5614 0.3956
H 0.3946 0.0632 2.6593
C 0.7795 -0.4675 -3.4648
C -1.9202 1.2768 1.6780
H 2.7856 -0.3423 1.1182
H 1.3744 -2.4196 -2.7976
C 0.7298 -0.8458 -4.8473
H 0.5651 1.6946 0.7660
H 0.2111 1.5681 -3.8379
H -3.0597 -0.8165 0.3183
C 1.1751 -1.0425 -1.1611
H 0.4242 -1.2642 1.5228
H -3.0081 1.2951 1.7536
C 0.4778 0.8401 -3.0858
N 0.6907 -1.1544 -5.9630
C 0.8563 0.2587 -0.7614
C 0.9215 0.6654 0.6904
H -1.5124 1.7649 2.5653
C 1.1352 -1.4100 -2.4967
H 2.4365 1.0273 2.1764
H 0.2890 2.2068 -1.4492

NC(=O)[C@@H]1C[N@@]1OC(F)(F)F, C4H5F3N2O2

Rotational constants (GHz): 2.323, 0.614, 0.586

16
NC(=O)[C@@H]1C[N@@]1OC(F)(F)F
F -2.1112 -1.3410 -2.6499
C 0.4288 1.3977 1.3257
F 0.0208 -1.0923 -2.8186
C -1.0507 -0.7796 -2.1021
H -1.4038 0.2281 1.0964
N 0.1467 -0.6165 -0.1814
C -0.3337 0.1528 0.9818
H 1.6807 1.0807 -0.2584
N 1.5523 1.5967 0.5942
O -0.9824 -1.2438 -0.8278
H -0.4143 -2.0052 1.3748
H 1.2822 -1.2992 1.4961
F -1.1892 0.5433 -2.1474
H 2.0504 2.4566 0.7340
O 0.0593 2.1177 2.2303
C 0.2642 -1.1961 1.1522